Acidities, computed (gas phase, 298.15 K, machine-learned potential, ±0.5 kcal/mol)

**CC1CC(C(N)=O)CO1**

ion formed	atom	deprotonation enthalpy (kcal/mol)
CC1CC(C([NH-])=O)CO1	N	356.7
CC1C[C-](C(N)=O)CO1	C	371.5

**CC1CC(C=O)CO1**

ion formed	atom	deprotonation enthalpy (kcal/mol)
CC1C[C-](C=O)CO1	C	360.2

**CC1CC(O)CO1**

ion formed	atom	deprotonation enthalpy (kcal/mol)
CC1CC([O-])CO1	O	370.5

**CC1CC(S)CO1**

ion formed	atom	deprotonation enthalpy (kcal/mol)
CC1CC([S-])CO1	S	347.5

**CC1COC(C#N)C1**

ion formed	atom	deprotonation enthalpy (kcal/mol)
CC1CO[C-](C#N)C1	C	375.5

**CC1COC(C(=O)O)C1**

ion formed	atom	deprotonation enthalpy (kcal/mol)
CC1COC(C(=O)[O-])C1	O	342.6
CC1CO[C-](C(=O)O)C1	C	372.7

**CC1COC(C=O)C1**

ion formed	atom	deprotonation enthalpy (kcal/mol)
CC1CO[C-](C=O)C1	C	366.8